Reaction energies, computed (gas phase, 298.15 K, ±3 kJ/mol)

| reaction | heat of reaction (kJ/mol) | ΔG (kJ/mol) |
| --- | --- | --- |
| COC(=O)c1cocc1CO + ClCl (chlorine) → COC(=O)c1coc(Cl)c1CO + Cl (hydrogen chloride) | -110 | -108 |
| COC(=O)c1cocc1CO + O[N+](=O)[O-] (nitric acid) → COC(=O)c1c(CO)coc1[N+](=O)[O-] + O (water) | -79 | -73 |
| COC(=O)c1cocc1CO + ClCl (chlorine) → O=C(OCCl)c1cocc1CO + Cl (hydrogen chloride) | -116 | -113 |
| COC(=O)c1cocc1CO + O[N+](=O)[O-] (nitric acid) → COC(=O)c1coc([N+](=O)[O-])c1CO + O (water) | -96 | -91 |
| COC(=O)c1cocc1CO + C (methane) → COC=O (methyl formate) + Cc1cocc1CO | 50 | 37 |
| COC(=O)c1cocc1CO + ClCl (chlorine) → COC(=O)c1cocc1C(O)Cl + Cl (hydrogen chloride) | -138 | -134 |
| COC(=O)c1cocc1CO → COC(=O)c1cocc1C=O + [H][H] (hydrogen) | 79 | 41 |
| COC(=O)c1cocc1CO + C (methane) → CO (methanol) + COC(=O)c1cocc1C | 29 | 17 |
| COC(=O)c1cocc1Cl + ClCl (chlorine) → COC(=O)c1c(Cl)coc1Cl + Cl (hydrogen chloride) | -103 | -101 |
| COC(=O)c1cocc1Cl + O (water) → CO (methanol) + O=C(O)c1cocc1Cl | 21 | 15 |
| COC(=O)c1cocc1Cl + C (methane) → COC=O (methyl formate) + Cc1cocc1Cl | 26 | 16 |
| COC(=O)c1cocc1Cl + ClCl (chlorine) → COC(=O)c1coc(Cl)c1Cl + Cl (hydrogen chloride) | -107 | -105 |
| COC(=O)c1cocc1Cl + O[N+](=O)[O-] (nitric acid) → COC(=O)c1c(Cl)coc1[N+](=O)[O-] + O (water) | -79 | -74 |
| COC(=O)c1cocc1Cl + ClCl (chlorine) → O=C(OCCl)c1cocc1Cl + Cl (hydrogen chloride) | -116 | -113 |
| COC(=O)c1cocc1Cl + O[N+](=O)[O-] (nitric acid) → COC(=O)c1coc([N+](=O)[O-])c1Cl + O (water) | -88 | -83 |
| COC(=O)c1cocc1N(C)C + O (water) → CN(C)c1cocc1C(=O)O + CO (methanol) | 20 | 16 |
| COC(=O)c1cocc1N(C)C + O[N+](=O)[O-] (nitric acid) → COC(=O)c1coc([N+](=O)[O-])c1N(C)C + O (water) | -95 | -91 |
| COC(=O)c1cocc1N(C)C + ClCl (chlorine) → COC(=O)c1c(N(C)C)coc1Cl + Cl (hydrogen chloride) | -101 | -99 |
| COC(=O)c1cocc1N(C)C + ClCl (chlorine) → COC(=O)c1cocc1N(C)CCl + Cl (hydrogen chloride) | -142 | -140 |
| COC(=O)c1cocc1N(C)C + O[N+](=O)[O-] (nitric acid) → COC(=O)c1c(N(C)C)coc1[N+](=O)[O-] + O (water) | -87 | -82 |
| COC(=O)c1cocc1N(C)C + C (methane) → COC=O (methyl formate) + Cc1cocc1N(C)C | 38 | 27 |
| COC(=O)c1cocc1N(C)C + ClCl (chlorine) → COC(=O)c1coc(Cl)c1N(C)C + Cl (hydrogen chloride) | -104 | -104 |
| COC(=O)c1cocc1N(C)C + ClCl (chlorine) → CN(C)c1cocc1C(=O)OCCl + Cl (hydrogen chloride) | -113 | -109 |
| COC(=O)c1cocc1S + ClCl (chlorine) → COC(=O)c1coc(Cl)c1S + Cl (hydrogen chloride) | -111 | -109 |
| COC(=O)c1cocc1S + ClCl (chlorine) → O=C(OCCl)c1cocc1S + Cl (hydrogen chloride) | -117 | -114 |
| COC(=O)c1cocc1S + O[N+](=O)[O-] (nitric acid) → COC(=O)c1coc([N+](=O)[O-])c1S + O (water) | -108 | -100 |
| COC(=O)c1cocc1S + ClCl (chlorine) → COC(=O)c1c(S)coc1Cl + Cl (hydrogen chloride) | -104 | -101 |
| COC(=O)c1cocc1S + O (water) → CO (methanol) + O=C(O)c1cocc1S | 21 | 16 |
| COC(=O)c1cocc1S + O[N+](=O)[O-] (nitric acid) → COC(=O)c1c(S)coc1[N+](=O)[O-] + O (water) | -78 | -73 |
| COC(=O)c1cocc1S + C (methane) → COC=O (methyl formate) + Cc1cocc1S | 44 | 31 |
| COC(=O)c1cocc1S(C)(=O)=O + O[N+](=O)[O-] (nitric acid) → COC(=O)c1coc([N+](=O)[O-])c1S(C)(=O)=O + O (water) | -62 | -57 |
| COC(=O)c1cocc1S(C)(=O)=O + O (water) → CO (methanol) + CS(=O)(=O)c1cocc1C(=O)O | 22 | 17 |
| COC(=O)c1cocc1S(C)(=O)=O + C (methane) → COC=O (methyl formate) + Cc1cocc1S(C)(=O)=O | 30 | 19 |
| COC(=O)c1cocc1S(C)(=O)=O + ClCl (chlorine) → COC(=O)c1cocc1S(=O)(=O)CCl + Cl (hydrogen chloride) | -98 | -96 |
| COC(=O)c1cocc1S(C)(=O)=O + ClCl (chlorine) → CS(=O)(=O)c1cocc1C(=O)OCCl + Cl (hydrogen chloride) | -117 | -113 |
| COC(=O)c1cocc1S(C)(=O)=O + ClCl (chlorine) → COC(=O)c1coc(Cl)c1S(C)(=O)=O + Cl (hydrogen chloride) | -96 | -93 |
| COC(=O)c1cocc1S(C)(=O)=O + ClCl (chlorine) → COC(=O)c1c(S(C)(=O)=O)coc1Cl + Cl (hydrogen chloride) | -103 | -100 |
| COC(=O)c1cocc1S(C)(=O)=O + O[N+](=O)[O-] (nitric acid) → COC(=O)c1c(S(C)(=O)=O)coc1[N+](=O)[O-] + O (water) | -79 | -74 |
| COc1ccoc1 + O[N+](=O)[O-] (nitric acid) → COc1coc([N+](=O)[O-])c1 + O (water) | -107 | -102 |
| COc1ccoc1 + ClCl (chlorine) → ClCOc1ccoc1 + Cl (hydrogen chloride) | -125 | -123 |
| COc1ccoc1 + O[N+](=O)[O-] (nitric acid) → COc1cocc1[N+](=O)[O-] + O (water) | -101 | -96 |
| COc1ccoc1 + ClCl (chlorine) → COc1coc(Cl)c1 + Cl (hydrogen chloride) | -112 | -110 |
| COc1ccoc1 + ClCl (chlorine) → COc1ccoc1Cl + Cl (hydrogen chloride) | -101 | -102 |
| COc1cocc1-c1ccccc1 + ClCl (chlorine) → COc1cocc1-c1cccc(Cl)c1 + Cl (hydrogen chloride) | -124 | -121 |
| COc1cocc1-c1ccccc1 + ClCl (chlorine) → ClCOc1cocc1-c1ccccc1 + Cl (hydrogen chloride) | -125 | -122 |
| COc1cocc1-c1ccccc1 + O[N+](=O)[O-] (nitric acid) → COc1cocc1-c1cccc([N+](=O)[O-])c1 + O (water) | -130 | -123 |
| COc1cocc1-c1ccccc1 + O[N+](=O)[O-] (nitric acid) → COc1cocc1-c1ccccc1[N+](=O)[O-] + O (water) | -115 | -108 |
| COc1cocc1-c1ccccc1 + ClCl (chlorine) → COc1c(-c2ccccc2)coc1Cl + Cl (hydrogen chloride) | -104 | -104 |
| COc1cocc1C#N + C (methane) → C#N (hydrogen cyanide) + COc1cocc1C | 31 | 28 |
| COc1cocc1C#N + O (water) → COc1cocc1C(N)=O | -89 | -41 |
| COc1cocc1C#N + ClCl (chlorine) → N#Cc1cocc1OCCl + Cl (hydrogen chloride) | -122 | -119 |
| COc1cocc1C#N + ClCl (chlorine) → COc1c(C#N)coc1Cl + Cl (hydrogen chloride) | -96 | -95 |
| COc1cocc1C#N + O[N+](=O)[O-] (nitric acid) → COc1coc([N+](=O)[O-])c1C#N + O (water) | -86 | -80 |
| COc1cocc1C#N + ClCl (chlorine) → COc1coc(Cl)c1C#N + Cl (hydrogen chloride) | -108 | -106 |
| COc1cocc1C#N + O[N+](=O)[O-] (nitric acid) → COc1c(C#N)coc1[N+](=O)[O-] + O (water) | -85 | -80 |